**Electron affinities of radicals (computed, gas phase, 298.15 K, from a machine-learned potential, ±0.5 kcal/mol)**

radical: anion; electron affinity (kcal/mol)
C[C](CCC=O)C(N)=O: C[C-](CCC=O)C(N)=O; 34.9
CC(C[CH]C=O)C(N)=O: CC(C[CH-]C=O)C(N)=O; 57.0
CC(CCC=O)C([NH])=O: CC(CCC=O)C([NH-])=O; 73.0
C[C](C=O)CC=O: C[C-](C=O)CC=O; 47.4
CC([CH]C=O)C=O: CC(C=O)[CH-]C=O; 52.5
COP([O])(=O)OCCO: COP(=O)([O-])OCCO; 107.8